# Electron affinities of radicals (computed, isolated molecules, 298.15 K, from a machine-learned potential, ±0.5 kcal/mol)

| radical | anion | electron affinity (kcal/mol) |
| --- | --- | --- |
| [CH2]C(=O)CN=CCNC(C)=O | [CH2-]C(=O)CN=CCNC(C)=O | 60.5 |
| CC(=O)[CH]N=CCNC(C)=O | CC(=O)[CH-]N=CCNC(C)=O | 51.2 |
| CC(=O)CN=CC[N]C(C)=O | CC(=O)CN=CC[N-]C(C)=O | 74.8 |
| [CH2]C(=O)NCC=NCC(C)=O | [CH2-]C(=O)NCC=NCC(C)=O | 41.6 |
| CC(=O)[CH]N=CCS | CC(=O)[CH-]N=CCS | 47.8 |
| CC(=O)CN=CC[S] | CC(=O)CN=CC[S-] | 61.0 |
| [CH2]C(=O)CN=CC[N+](=O)[O-] | [CH2-]C(=O)CN=CC[N+](=O)[O-] | 57.4 |
| CC(=O)[CH]N=CC[N+](=O)[O-] | CC(=O)[CH-]N=CC[N+](=O)[O-] | 58.7 |
| [CH2]C(=O)NCC=NCBr | [CH2-]C(=O)NCC=NCBr | 43.5 |
| CC(=O)[N]CC=NCBr | CC(=O)[N-]CC=NCBr | 74.3 |
| [CH2]C(=O)NCC=NCC#N | [CH2-]C(=O)NCC=NCC#N | 45.6 |
| CC(=O)[N]CC=NCC#N | CC(=O)[N-]CC=NCC#N | 76.1 |
| CC(=O)NCC=N[CH]C#N | CC(=O)NCC=N[CH-]C#N | 52.3 |
| [CH2]C(=O)NCC=NCC(C)C | [CH2-]C(=O)NCC=NCC(C)C | 37.2 |
| CC(=O)[N]CC=NCC(C)C | CC(=O)[N-]CC=NCC(C)C | 67.7 |